**Electron affinities of radicals (computed, isolated molecules, 298.15 K, from a machine-learned potential, ±1.9 kJ/mol)**

radical              anion                 electron affinity (kJ/mol)
[O]C(=O)COC(=O)O     O=C([O-])COC(=O)O     379.0
O=C(O)[CH]OC(=O)O    O=C(O)[CH-]OC(=O)O    193.3
[O]C(=O)OCC(=O)O     O=C(O)COC(=O)[O-]     444.5
[O]CCNC[N+](=O)[O-]  O=[N+]([O-])CNCC[O-]  235.1